# Geometry, computed (isolated molecules, Å, at the energy minimum)

33
C12H9N7O4S
C 2.5902 -0.8860 -3.7999
C -4.2377 0.9310 1.4181
H 3.6286 -1.3005 1.7152
C 1.8620 -0.6000 -2.6288
O 1.9575 0.8917 2.1524
O -3.8403 -1.2231 0.8736
H 4.6245 0.0343 2.3581
N 4.0052 -0.1324 -1.6480
N -1.5467 -0.5221 -1.2561
C -4.1169 -0.3590 1.8956
H -3.8545 -0.7361 -1.1377
O -4.0511 0.9428 0.0567
H -4.7341 0.9985 4.5009
N -4.3414 -0.4970 3.1749
H 2.0863 -1.1966 -4.7074
N 4.5946 -0.4308 -2.7545
C -4.5786 1.6948 2.4960
C 2.6443 -0.1886 -1.5444
N -2.0423 -0.1922 -0.1648
S 2.8991 0.8370 1.0739
H -0.1539 -1.0171 -3.3393
C -3.5018 -0.3445 -0.1883
H 0.1696 0.2764 0.7382
N -4.6484 0.7873 3.5260
C 0.4590 -0.7008 -2.5062
O 3.5412 2.0284 0.6166
C -0.1235 -0.3923 -1.3057
H -4.7806 2.7388 2.6425
C 0.6535 0.0310 -0.1962
H 4.8066 -0.4552 0.6409
C 4.1223 -0.3622 1.4777
C 2.0116 0.1419 -0.3132
N 3.8957 -0.7973 -3.8670
SMILES: CS(=O)(=O)c1cc(/N=N/[C@@H]2Oc3c[nH]nc3O2)cc2cnnnc12